## Geometry (calculated, gas phase, Å, at the energy minimum)

### O=S(=O)(Nc1nnno1)c1ccc2c(c1)CCS2, C9H8N4O3S2

Rotational constants (GHz): 0.562, 0.237, 0.193

26
O=S(=O)(Nc1nnno1)c1ccc2c(c1)CCS2 C9H8N4O3S2
H -0.00 -3.62 1.19
C 0.14 1.25 2.22
C -0.06 2.04 1.09
C 0.27 1.58 -0.19
C -1.01 3.57 -0.71
H -0.28 2.17 -2.21
H -0.11 1.62 3.20
H 0.85 -0.66 2.91
C 0.80 0.32 -0.36
S 1.61 -2.09 0.58
C 0.98 -0.48 0.77
H 1.06 -0.07 -1.33
C 0.67 -0.02 2.05
H -0.94 4.57 -1.13
N -2.37 -3.45 -1.85
H 0.98 3.15 -1.44
O -1.67 -3.80 -0.62
N 0.24 -3.06 0.39
N -0.58 -2.21 -1.68
S -0.72 3.66 1.09
O 2.12 -2.56 1.82
H -2.02 3.19 -0.87
O 2.34 -2.16 -0.63
N -1.70 -2.56 -2.39
C -0.63 -2.99 -0.64
C 0.04 2.62 -1.27

### CC(C)CC(=O)CC(C)C, C9H18O

Rotational constants (GHz): 3.105, 0.522, 0.522

28
CC(C)CC(=O)CC(C)C C9H18O
H -3.72 -1.57 -0.79
C 1.10 -0.35 0.76
O 0.08 1.43 -0.47
C -1.15 -0.61 -0.45
H -2.33 1.69 0.52
H 1.26 -1.37 0.41
C 0.02 0.28 -0.09
H 2.17 1.46 1.04
H -0.77 -1.32 -1.19
H -4.25 -0.36 -1.96
H 0.67 -0.44 1.77
C -3.03 0.96 0.11
C 3.10 0.40 -0.55
H 3.37 -0.63 -0.82
C -3.37 -0.87 -1.56
H 3.56 -1.18 1.68
H 2.47 0.81 -1.33
H -2.04 0.79 -1.77
H -3.89 1.51 -0.28
H -1.41 -1.22 0.43
H -2.93 -1.46 -2.37
H 2.84 -0.09 2.87
H -3.38 0.32 0.92
H 4.02 0.98 -0.52
C -2.38 0.12 -0.98
H 4.25 0.42 1.94
C 3.32 -0.14 1.89
C 2.41 0.43 0.80

### CC(C)CCC1CCC1, C9H18

Rotational constants (GHz): 4.050, 0.632, 0.611

27
CC(C)CCC1CCC1 C9H18
H -3.65 0.95 2.17
H -1.25 0.36 2.44
H -2.63 2.20 1.47
H 0.85 0.85 -2.64
H -1.36 -1.93 1.48
H -1.17 0.44 -0.60
H 2.77 -1.56 -0.54
H -2.64 -1.41 0.38
C -0.71 0.59 0.39
C -2.93 1.16 1.38
C 1.60 0.29 -0.56
C 0.60 -0.20 0.46
H 3.35 0.71 -2.53
H 0.74 -0.87 -2.20
H 1.02 -0.11 1.46
H -2.94 -1.45 2.11
H 1.83 1.34 -0.40
H 3.81 -0.15 -0.22
H 3.12 -1.00 -2.96
C 2.82 -0.21 -2.27
C 2.92 -0.50 -0.75
C 1.31 0.05 -2.07
C -1.73 0.22 1.46
H -0.48 1.65 0.47
H -3.44 1.04 0.43
C -2.19 -1.23 1.35
H 0.41 -1.26 0.28

### NNC1CC[C@H]2CC[C@@H]2CC1, C9H18N2

Rotational constants (GHz): 2.235, 0.682, 0.564

29
NNC1CC[C@H]2CC[C@@H]2CC1 C9H18N2
C -1.22 -0.30 -1.33
C 2.15 1.91 0.64
N -2.05 -2.17 -0.07
C 0.80 1.15 -0.85
H -1.52 -0.33 0.81
C -1.16 -1.02 0.02
H -1.22 1.78 -0.78
H -0.72 -0.94 -2.07
H 3.09 1.39 0.43
N -2.40 -2.75 1.18
H -2.38 -2.04 1.91
H 0.16 -2.42 0.96
C 1.55 2.49 -0.66
C -0.61 1.10 -1.38
H -1.71 -3.45 1.41
H 2.16 -0.83 1.09
H -2.26 -0.23 -1.64
H 0.76 -1.78 -0.55
H 2.23 2.81 -1.45
C 1.12 -0.51 1.17
H 2.29 2.57 1.49
H -0.65 1.47 -2.41
C 0.25 -1.50 0.38
H -2.92 -1.88 -0.50
H 0.86 -0.56 2.23
H 1.45 0.45 -1.40
H 0.84 3.29 -0.44
H 0.13 1.40 1.16
C 0.97 0.91 0.67

### NN[C@@H]1CC[C@H]2CC[C@H]2CC1, C9H18N2

Rotational constants (GHz): 2.487, 0.639, 0.547

29
NN[C@@H]1CC[C@H]2CC[C@H]2CC1 C9H18N2
H -0.48 -1.95 -0.68
H -1.44 0.30 -1.52
N -2.85 -1.03 0.24
H -2.10 1.42 -0.35
H 0.88 0.37 -2.08
H 0.80 -0.53 1.68
C 1.18 0.63 -1.07
C 1.75 -0.57 -0.25
C -1.52 -0.46 0.47
C 0.05 1.39 -0.41
H -0.03 2.36 -0.91
H 2.74 0.76 1.17
C 2.57 1.30 -0.95
H 3.17 1.14 -1.84
C 2.93 0.33 0.19
H -1.45 -0.06 1.49
H 2.09 -1.34 -0.94
N -3.93 -0.20 0.67
H -3.65 0.38 1.45
H -4.17 0.41 -0.10
H 2.57 2.37 -0.71
H -0.88 -2.43 0.96
H 3.92 -0.11 0.18
C -1.30 0.69 -0.51
C 0.89 -1.21 0.83
C -0.51 -1.60 0.35
H 0.29 1.61 0.64
H 1.41 -2.09 1.21
H -2.94 -1.89 0.78